## Computed conformers (gas phase, atoms numbered as in the SMILES, hydrogens last, ±0.4 kJ/mol)

### Cc1cc(C=O)nc(N(C/C=N/O)c2cscn2)c1

conformer: shape | ΔE (kJ/mol)
1: C3-C4-C5-O6 1°; N7-C8-N9-C10 -9°; C8-N9-C10-C11 -75°; N9-C10-C11-N12 -114°; C11-N12-O13-H28 179° | 0.00
2: C3-C4-C5-O6 1°; N7-C8-N9-C10 -6°; C8-N9-C10-C11 -76°; N9-C10-C11-N12 -114°; C11-N12-O13-H28 179° | 0.07
3: C3-C4-C5-O6 -1°; N7-C8-N9-C10 18°; C8-N9-C10-C11 -91°; N9-C10-C11-N12 -121°; C11-N12-O13-H28 180° | 2.33
4: C3-C4-C5-O6 0°; N7-C8-N9-C10 7°; C8-N9-C10-C11 -82°; N9-C10-C11-N12 -116°; C11-N12-O13-H28 180° | 3.05
5: C3-C4-C5-O6 0°; N7-C8-N9-C10 9°; C8-N9-C10-C11 -90°; N9-C10-C11-N12 -118°; C11-N12-O13-H28 180° | 5.73

### Cc1cc(C=O)nc(N(C/C=N\O)c2cscn2)c1

1: C3-C4-C5-O6 0°; N7-C8-N9-C10 -6°; C8-N9-C10-C11 -77°; N9-C10-C11-N12 -128°; C11-N12-O13-H28 -178° | 0.00
2: C3-C4-C5-O6 1°; N7-C8-N9-C10 -10°; C8-N9-C10-C11 -76°; N9-C10-C11-N12 -126°; C11-N12-O13-H28 -178° | 0.01
3: C3-C4-C5-O6 1°; N7-C8-N9-C10 -18°; C8-N9-C10-C11 91°; N9-C10-C11-N12 131°; C11-N12-O13-H28 179° | 0.64
4: C3-C4-C5-O6 0°; N7-C8-N9-C10 18°; C8-N9-C10-C11 -92°; N9-C10-C11-N12 -130°; C11-N12-O13-H28 180° | 0.65

### Cc1cc(CC(O)O)n(/C=N/[C@H]2CCC[C@H]3CNC[C@H](O)[C@@H]32)n1

1: C3-C4-C5-C6 -95°; C4-C5-C6-O7 178°; C5-C6-O7-H31 173°; C5-C6-O8-H32 -21°; C4-N9-C10-N11 -13°; hydrogen bond O8-H···N11 1.71 Å; hydrogen bond O21-H···O8 2.04 Å | 0.00
2: C3-C4-C5-C6 -104°; C4-C5-C6-O7 57°; C5-C6-O7-H31 56°; C5-C6-O8-H32 179°; C4-N9-C10-N11 -2° | 16.74
3: C3-C4-C5-C6 -9°; C4-C5-C6-O7 -173°; C5-C6-O7-H31 -180°; C5-C6-O8-H32 56°; C4-N9-C10-N11 3°; hydrogen bond O21-H···N11 2.19 Å | 16.94
4: C3-C4-C5-C6 6°; C4-C5-C6-O7 -64°; C5-C6-O7-H31 -54°; C5-C6-O8-H32 179°; C4-N9-C10-N11 -4° | 19.05
5: C3-C4-C5-C6 102°; C4-C5-C6-O7 90°; C5-C6-O7-H31 -27°; C5-C6-O8-H32 174°; C4-N9-C10-N11 10°; hydrogen bond O7-H···N11 1.77 Å | 32.41

### Cc1cc(CC(O)O)n(/C=N/[C@H]2CCC[C@@H]3CNC[C@H](O)[C@@H]32)n1

1: C3-C4-C5-C6 106°; C4-C5-C6-O7 161°; C5-C6-O7-H31 174°; C5-C6-O8-H32 -54°; C4-N9-C10-N11 2°; hydrogen bond O21-H···O7 2.02 Å | 0.00
2: C3-C4-C5-C6 -94°; C4-C5-C6-O7 55°; C5-C6-O7-H31 -62°; C5-C6-O8-H32 -16°; C4-N9-C10-N11 -6°; hydrogen bond O8-H···N11 1.75 Å; hydrogen bond O21-H···O8 2.01 Å | 4.16
3: C3-C4-C5-C6 25°; C4-C5-C6-O7 57°; C5-C6-O7-H31 -50°; C5-C6-O8-H32 -180°; C4-N9-C10-N11 7°; hydrogen bond O21-H···N11 1.92 Å | 9.02
4: C3-C4-C5-C6 116°; C4-C5-C6-O7 -15°; C5-C6-O7-H31 -163°; C5-C6-O8-H32 54°; C4-N9-C10-N11 -9°; hydrogen bond O21-H···O7 2.12 Å | 9.17
5: C3-C4-C5-C6 -93°; C4-C5-C6-O7 -57°; C5-C6-O7-H31 -31°; C5-C6-O8-H32 171°; C4-N9-C10-N11 -19°; hydrogen bond O7-H···N11 1.85 Å | 13.97